Conformers (computed, gas phase, atoms numbered as in the SMILES, hydrogens last, ±0.1 kcal/mol)

Br[C@@H]1[C@H]2CCC[C@@H]12:

| conformer | shape | relative energy (kcal/mol) |
| --- | --- | --- |
| 1 | differs in other angles | 0.00 |
| 2 | differs in other angles | 2.89 |

CC(C)c1cc(C(N)=O)no1:

| conformer | shape | relative energy (kcal/mol) |
| --- | --- | --- |
| 1 | C1-C2-C4-C5 117°; C5-C6-C7-N8 180°; C6-C7-N8-H20 180° | 0.00 |
| 2 | C1-C2-C4-C5 8°; C5-C6-C7-N8 25°; C6-C7-N8-H20 21° | 6.34 |
| 3 | C1-C2-C4-C5 123°; C5-C6-C7-N8 -27°; C6-C7-N8-H20 -172° | 6.64 |

C=C/C=C(/C#N)C(=O)C=O:

| conformer | shape | relative energy (kcal/mol) |
| --- | --- | --- |
| 1 | C1-C2-C3-C4 179°; C3-C4-C7-O8 25°; C4-C7-C9-O10 21° | 0.00 |
| 2 | C1-C2-C3-C4 -43°; C3-C4-C7-O8 135°; C4-C7-C9-O10 -17° | 3.98 |
| 3 | C1-C2-C3-C4 42°; C3-C4-C7-O8 -48°; C4-C7-C9-O10 -15° | 5.08 |

C=C/C=C(\C#N)C(=O)C=O:

| conformer | shape | relative energy (kcal/mol) |
| --- | --- | --- |
| 1 | C1-C2-C3-C4 180°; C3-C4-C7-O8 180°; C4-C7-C9-O10 1° | 0.00 |
| 2 | C1-C2-C3-C4 179°; C3-C4-C7-O8 -11°; C4-C7-C9-O10 -18° | 0.93 |
| 3 | C1-C2-C3-C4 -15°; C3-C4-C7-O8 -177°; C4-C7-C9-O10 6° | 3.95 |
| 4 | C1-C2-C3-C4 -8°; C3-C4-C7-O8 10°; C4-C7-C9-O10 22° | 4.63 |